Conformers of C=C/C=C(\C(=O)C1CC1)c1ccc(N)cc1 (calculated, isolated molecules, atoms numbered as in the SMILES, hydrogens last, ±0.004 eV)

| conformer | shape | relative energy (eV) |
| --- | --- | --- |
| 1 | C1-C2-C3-C4 179°; C3-C4-C5-O6 41°; C4-C5-C7-C8 -144°; C3-C4-C10-C11 36°; C12-C13-N14-H28 -27° | 0.000 |
| 2 | C1-C2-C3-C4 -180°; C3-C4-C5-O6 42°; C4-C5-C7-C8 -143°; C3-C4-C10-C11 36°; C12-C13-N14-H28 26° | 0.003 |
| 3 | C1-C2-C3-C4 179°; C3-C4-C5-O6 128°; C4-C5-C7-C8 -148°; C3-C4-C10-C11 152°; C12-C13-N14-H28 27° | 0.068 |